# Computed conformers (isolated molecules, atoms numbered as in the SMILES, hydrogens last, machine-learned potential, ±0.4 kJ/mol)

## CC(=O)Oc1cc(C(C)=O)[nH]n1

conformer: shape | energy above the lowest (kJ/mol)
1: C1-C2-O4-C5 -180°; C2-O4-C5-C6 -1°; C6-C7-C8-C9 0° | 0.00
2: C1-C2-O4-C5 5°; C2-O4-C5-C6 -117°; C6-C7-C8-C9 0° | 16.64
3: C1-C2-O4-C5 180°; C2-O4-C5-C6 -1°; C6-C7-C8-C9 -179° | 16.64
4: C1-C2-O4-C5 5°; C2-O4-C5-C6 -113°; C6-C7-C8-C9 179° | 31.24

## CC(=O)C1CCN(O)CC1

1: C1-C2-C4-C5 176°; C6-N7-O8-H19 120°; C2 on C4 equatorial; O8 on N7 equatorial | 0.00
2: C1-C2-C4-C5 -173°; C6-N7-O8-H19 -120°; C2 on C4 axial; O8 on N7 equatorial | 2.44
3: C1-C2-C4-C5 -44°; C6-N7-O8-H19 122°; C2 on C4 equatorial; O8 on N7 equatorial | 3.02
4: C1-C2-C4-C5 -54°; C6-N7-O8-H19 -123°; C2 on C4 axial; O8 on N7 axial | 6.00
5: C1-C2-C4-C5 -170°; C6-N7-O8-H19 -119° | 26.41

## NN(C#C[C@H]1CC[C@H]2C[C@H]2C1)c1cnsc1

1: H17-N1-N2-C3 -47°; N1-N2-C12-C13 -168° | 0.00
2: H17-N1-N2-C3 -47°; N1-N2-C12-C13 -171° | 0.02
3: H17-N1-N2-C3 71°; N1-N2-C12-C13 21° | 0.24
4: H17-N1-N2-C3 70°; N1-N2-C12-C13 21° | 0.27
5: H17-N1-N2-C3 -47°; N1-N2-C12-C13 25° | 4.36

## NN(C#C[C@H]1CC[C@H]2C[C@@H]2C1)c1cnsc1

1: H17-N1-N2-C3 69°; N1-N2-C12-C13 -170° | 0.00
2: H17-N1-N2-C3 46°; N1-N2-C12-C13 -25° | 0.18
3: H17-N1-N2-C3 -47°; N1-N2-C12-C13 -170° | 0.39
4: H17-N1-N2-C3 46°; N1-N2-C12-C13 -24° | 0.71
5: H17-N1-N2-C3 46°; N1-N2-C12-C13 170° | 1.05